# Bonds broken and formed, calculated (gas phase, 298.15 K, bond dissociation enthalpies in kJ/mol, from a machine-learned potential, ±1.9 kJ/mol)

SN1CCC(Br)C1 + hydrogen bromide (Br) -> SN1CCC(Br)C1Br + hydrogen ([H][H]): ΔH 34.5 kJ/mol
  broken: C-H in SN1CCC(Br)C1 354.5, Br-H in hydrogen bromide (Br) 364.7
  formed: C-Br in SN1CCC(Br)C1Br 249.3, H-H in hydrogen ([H][H]) 435.4